Calculated bond strengths (gas phase, 298.15 K, machine-learned potential, ±0.019 eV)

**Oc1nccnn1**

{"bond": "C-O", "radicals_formed": "hydroxyl radical, [OH] + [c]1nccnn1", "bond_dissociation_enthalpy_ev": 5.145}
{"bond": "O-H", "radicals_formed": "[O]c1nccnn1 + hydrogen atom, [H]", "bond_dissociation_enthalpy_ev": 4.111}
{"bond": "C-H", "radicals_formed": "Oc1n[c]cnn1 + hydrogen atom, [H]", "bond_dissociation_enthalpy_ev": 4.587}
{"bond": "C-H", "radicals_formed": "Oc1nc[c]nn1 + hydrogen atom, [H]", "bond_dissociation_enthalpy_ev": 4.810}

**Oc1nnc(F)o1**

{"bond": "C-O", "radicals_formed": "hydroxyl radical, [OH] + Fc1nn[c]o1", "bond_dissociation_enthalpy_ev": 5.334}
{"bond": "C-F", "radicals_formed": "Oc1nn[c]o1 + fluorine atom, [F]", "bond_dissociation_enthalpy_ev": 5.666}
{"bond": "O-H", "radicals_formed": "[O]c1nnc(F)o1 + hydrogen atom, [H]", "bond_dissociation_enthalpy_ev": 3.513}

**Oc1nnc[nH]1**

{"bond": "C-O", "radicals_formed": "hydroxyl radical, [OH] + [c]1nnc[nH]1", "bond_dissociation_enthalpy_ev": 5.210}
{"bond": "O-H", "radicals_formed": "[O]c1nnc[nH]1 + hydrogen atom, [H]", "bond_dissociation_enthalpy_ev": 3.642}
{"bond": "C-H", "radicals_formed": "Oc1nn[c][nH]1 + hydrogen atom, [H]", "bond_dissociation_enthalpy_ev": 5.131}
{"bond": "N-H", "radicals_formed": "OC1=NN=C[N]1 + hydrogen atom, [H]", "bond_dissociation_enthalpy_ev": 4.068}

**Oc1nnn[nH]1**

{"bond": "C-O", "radicals_formed": "hydroxyl radical, [OH] + [c]1nnn[nH]1", "bond_dissociation_enthalpy_ev": 5.276}
{"bond": "O-H", "radicals_formed": "[O]c1nnn[nH]1 + hydrogen atom, [H]", "bond_dissociation_enthalpy_ev": 3.941}
{"bond": "N-H", "radicals_formed": "OC1=NN=N[N]1 + hydrogen atom, [H]", "bond_dissociation_enthalpy_ev": 4.446}

**Oc1nnnn1C(F)F**

{"bond": "C-O", "radicals_formed": "hydroxyl radical, [OH] + FC(F)n1[c]nnn1", "bond_dissociation_enthalpy_ev": 5.296}
{"bond": "C-N", "radicals_formed": "OC1=NN=N[N]1 + F[CH]F", "bond_dissociation_enthalpy_ev": 3.930}
{"bond": "C-F", "radicals_formed": "Oc1nnnn1[CH]F + fluorine atom, [F]", "bond_dissociation_enthalpy_ev": 5.149}
{"bond": "O-H", "radicals_formed": "[O]c1nnnn1C(F)F + hydrogen atom, [H]", "bond_dissociation_enthalpy_ev": 3.998}
{"bond": "C-H", "radicals_formed": "Oc1nnnn1[C](F)F + hydrogen atom, [H]", "bond_dissociation_enthalpy_ev": 4.587}

**Oc1noc(Cl)n1**

{"bond": "C-O", "radicals_formed": "hydroxyl radical, [OH] + Clc1n[c]no1", "bond_dissociation_enthalpy_ev": 5.235}
{"bond": "C-Cl", "radicals_formed": "Oc1n[c]on1 + chlorine atom, [Cl]", "bond_dissociation_enthalpy_ev": 4.306}
{"bond": "O-H", "radicals_formed": "[O]c1noc(Cl)n1 + hydrogen atom, [H]", "bond_dissociation_enthalpy_ev": 4.071}

**SC12CCNC1NCS2**

{"bond": "C-S", "radicals_formed": "sulfanyl radical, [SH] + C1C[C]2SCNC2N1", "bond_dissociation_enthalpy_ev": 3.071}
{"bond": "S-H", "radicals_formed": "[S]C12CCNC1NCS2 + hydrogen atom, [H]", "bond_dissociation_enthalpy_ev": 3.613}
{"bond": "C-H", "radicals_formed": "SC12[CH]CNC1NCS2 + hydrogen atom, [H]", "bond_dissociation_enthalpy_ev": 4.190}
{"bond": "C-H", "radicals_formed": "SC12C[CH]NC1NCS2 + hydrogen atom, [H]", "bond_dissociation_enthalpy_ev": 3.972}
{"bond": "N-H", "radicals_formed": "SC12CC[N]C1NCS2 + hydrogen atom, [H]", "bond_dissociation_enthalpy_ev": 4.141}
{"bond": "C-H", "radicals_formed": "SC12CCN[C]1NCS2 + hydrogen atom, [H]", "bond_dissociation_enthalpy_ev": 4.011}
{"bond": "N-H", "radicals_formed": "SC12CCNC1[N]CS2 + hydrogen atom, [H]", "bond_dissociation_enthalpy_ev": 4.268}
{"bond": "C-H", "radicals_formed": "SC12CCNC1N[CH]S2 + hydrogen atom, [H]", "bond_dissociation_enthalpy_ev": 3.971}